Bond strengths of ONc1cnccn1 (computed, gas phase, 298.15 K, ±0.5 kcal/mol)

bond: radicals formed, bond dissociation enthalpy (kcal/mol)
N-O: hydroxyl radical ([OH]) + [NH]c1cnccn1, 53.0
O-H: [O]Nc1cnccn1 + hydrogen atom ([H]), 73.1
N-H: O[N]c1cnccn1 + hydrogen atom ([H]), 76.1
C-N: [NH]O + [c]1cnccn1, 84.2
C-H: ONc1[c]nccn1 + hydrogen atom ([H]), 107.4
C-H: ONc1cnc[c]n1 + hydrogen atom ([H]), 108.0
C-H: ONc1cn[c]cn1 + hydrogen atom ([H]), 109.0